## Enthalpies of isomers of C5H5NOS, calculated (isolated molecules, 298.15 K, ±0.18 kcal/mol)

{"isomer": "C#C/C=N/C(=O)CS", "delta_h_relative_to_the_lowest_isomer_listed_kcal_per_mol": 0.0}
{"isomer": "C#C/C=N\\C(=O)CS", "delta_h_relative_to_the_lowest_isomer_listed_kcal_per_mol": 0.6}